**Heats of reaction, calculated (isolated molecules, 298.15 K, ±0.6 kcal/mol)**

reaction	type	reaction enthalpy (kcal/mol)	ΔG (kcal/mol)	log10 K
C=CC=CCC(N)=O + bromine (BrBr) = NC(=O)CC=CC(Br)CBr	addition of bromine to the C=C bond	-26.6	-15.2	11.2
C=CC=CCC(N)=O + ethylene (C=C) = NC(=O)CC1C=CCCC1	Diels-Alder reaction with ethylene	-40.4	-26.3	19.3
C=CC=CCC1CC1 + chlorine (ClCl) = C=CC=CCC1(Cl)CC1 + hydrogen chloride (Cl)	chlorination of a saturated carbon	-30.2	-29.4	21.5
C=CC=CCC1CC1 + hydrogen bromide (Br) = C=CC(Br)CCC1CC1	addition of hydrogen bromide to the C=C bond	-13.6	-2.4	1.8
C=CC=CCCC + hydrogen bromide (Br) = C=CCC(Br)CCC	addition of hydrogen bromide to the C=C bond	-13.5	-2.7	2.0
C=CC=CCCC + methane (C) = C=CC=CC + propane (CCC)	exchange of groups with methane	2.5	1.2	-0.9
C=CC=CCNC(C)=O + hydrogen chloride (Cl) = C=CC(Cl)CCNC(C)=O	addition of hydrogen chloride to the C=C bond	-12.0	-0.9	0.6
C=CC=CCNC(C)=O + hydrogen ([H][H]) = CCC=CCNC(C)=O	hydrogenation of the C=C bond	-26.3	-17.9	13.1
C=CC=CCS + hydrogen ([H][H]) = CCC=CCS	hydrogenation of the C=C bond	-26.2	-17.8	13.1
C=CC=CCS + ethylene (C=C) = SCC1C=CCCC1	Diels-Alder reaction with ethylene	-39.0	-24.8	18.2
C=CC=CCS(C)(=O)=O + hydrogen chloride (Cl) = CS(=O)(=O)CC=CCCCl	addition of hydrogen chloride to the C=C bond	-11.4	-0.5	0.4
C=CC=CCS(C)(=O)=O + hydrogen bromide (Br) = C=CC(Br)CCS(C)(=O)=O	addition of hydrogen bromide to the C=C bond	-12.5	-1.3	1.0